Conformers, calculated (isolated molecules, atoms numbered as in the SMILES, hydrogens last, from a machine-learned potential, ±0.1 kcal/mol)

CO[C@@](O)(CO)C1CC1

{"conformer": "1", "shape": "C1-O2-C3-O4 60°; O2-C3-O4-H13 77°; O2-C3-C5-O6 -64°; C3-C5-O6-H16 61°; O2-C3-C7-C8 168°; hydrogen bond O4-H···O6 2.19 Å", "energy_above_the_lowest_kcal_per_mol": 0.00}
{"conformer": "2", "shape": "C1-O2-C3-O4 68°; O2-C3-O4-H13 59°; O2-C3-C5-O6 57°; C3-C5-O6-H16 -51°; O2-C3-C7-C8 164°", "energy_above_the_lowest_kcal_per_mol": 2.37}

CP(C)[C@@H]1CCN(C(F)(F)F)C1

{"conformer": "1", "shape": "C1-P2-C4-C5 -172°; C6-N7-C8-F9 67°", "energy_above_the_lowest_kcal_per_mol": 0.00}
{"conformer": "2", "shape": "C1-P2-C4-C5 177°; C6-N7-C8-F9 -58°", "energy_above_the_lowest_kcal_per_mol": 0.88}
{"conformer": "3", "shape": "C1-P2-C4-C5 -175°; C6-N7-C8-F9 179°", "energy_above_the_lowest_kcal_per_mol": 1.13}
{"conformer": "4", "shape": "C1-P2-C4-C5 46°; C6-N7-C8-F9 180°", "energy_above_the_lowest_kcal_per_mol": 1.22}
{"conformer": "5", "shape": "C1-P2-C4-C5 -57°; C6-N7-C8-F9 -58°", "energy_above_the_lowest_kcal_per_mol": 2.34}

CCOCC[C@@H]1CC[C@@H]1Sc1nnccc1OC

{"conformer": "1", "shape": "C1-C2-O3-C4 175°; C2-O3-C4-C5 -86°; O3-C4-C5-C6 -59°; C4-C5-C6-C7 -170°; C8-C9-S10-C11 79°", "energy_above_the_lowest_kcal_per_mol": 0.00}
{"conformer": "2", "shape": "C1-C2-O3-C4 84°; C2-O3-C4-C5 82°; O3-C4-C5-C6 177°; C4-C5-C6-C7 -65°; C8-C9-S10-C11 -180°", "energy_above_the_lowest_kcal_per_mol": 1.28}
{"conformer": "3", "shape": "C1-C2-O3-C4 -175°; C2-O3-C4-C5 -71°; O3-C4-C5-C6 -62°; C4-C5-C6-C7 45°; C8-C9-S10-C11 179°", "energy_above_the_lowest_kcal_per_mol": 1.34}
{"conformer": "4", "shape": "C1-C2-O3-C4 -172°; C2-O3-C4-C5 178°; O3-C4-C5-C6 -49°; C4-C5-C6-C7 -160°; C8-C9-S10-C11 -179°", "energy_above_the_lowest_kcal_per_mol": 2.25}
{"conformer": "5", "shape": "C1-C2-O3-C4 179°; C2-O3-C4-C5 178°; O3-C4-C5-C6 -62°; C4-C5-C6-C7 -61°; C8-C9-S10-C11 -180°", "energy_above_the_lowest_kcal_per_mol": 2.69}

CCOCC[C@@H]1CC[C@H]1Sc1nnccc1OC

{"conformer": "1", "shape": "C1-C2-O3-C4 -173°; C2-O3-C4-C5 -71°; O3-C4-C5-C6 -55°; C4-C5-C6-C7 -69°; C8-C9-S10-C11 -80°", "energy_above_the_lowest_kcal_per_mol": 0.00}
{"conformer": "2", "shape": "C1-C2-O3-C4 -177°; C2-O3-C4-C5 -79°; O3-C4-C5-C6 -180°; C4-C5-C6-C7 -77°; C8-C9-S10-C11 -74°", "energy_above_the_lowest_kcal_per_mol": 2.29}
{"conformer": "3", "shape": "C1-C2-O3-C4 -177°; C2-O3-C4-C5 -78°; O3-C4-C5-C6 -177°; C4-C5-C6-C7 49°; C8-C9-S10-C11 172°", "energy_above_the_lowest_kcal_per_mol": 2.35}
{"conformer": "4", "shape": "C1-C2-O3-C4 -83°; C2-O3-C4-C5 -81°; O3-C4-C5-C6 -60°; C4-C5-C6-C7 180°; C8-C9-S10-C11 -76°", "energy_above_the_lowest_kcal_per_mol": 3.48}
{"conformer": "5", "shape": "C1-C2-O3-C4 178°; C2-O3-C4-C5 76°; O3-C4-C5-C6 58°; C4-C5-C6-C7 -73°; C8-C9-S10-C11 -164°", "energy_above_the_lowest_kcal_per_mol": 4.05}